A relaxed molecule: calculated positions (Å); atoms in the order of the SMILES, hydrogens last

Positions:
C1 1.850 0.254 2.572
C2 1.292 -0.135 1.414
C3 1.618 -1.463 0.861
C4 0.850 -2.258 0.104
C5 -0.571 -2.028 -0.301
C6 -0.732 -1.775 -1.778
O7 0.146 -1.765 -2.599
O8 -2.026 -1.556 -2.090
C9 0.415 0.790 0.659
C10 0.568 0.936 -0.723
C11 -0.231 1.817 -1.439
C12 -1.198 2.556 -0.770
Cl13 -2.210 3.642 -1.662
C14 -1.371 2.431 0.601
C15 -0.561 1.549 1.308
H16 1.668 1.237 2.980
H17 2.508 -0.405 3.121
H18 2.601 -1.836 1.125
H19 1.282 -3.194 -0.226
H20 -1.170 -2.913 -0.069
H21 -1.034 -1.199 0.229
H22 -2.052 -1.396 -3.042
H23 1.311 0.349 -1.244
H24 -0.110 1.929 -2.507
H25 -2.134 3.007 1.103
H26 -0.706 1.430 2.373

Bonds of each atom but hydrogen, with their lengths:
C1: C2 1.343, H16 1.080, H17 1.081
C2: C1 1.343, C3 1.475, C9 1.481
C3: C2 1.475, C4 1.340, H18 1.084
C4: C3 1.340, C5 1.495, H19 1.082
C5: C4 1.495, C6 1.507, H20 1.094, H21 1.087
C6: C5 1.507, O7 1.202, O8 1.349
O7: C6 1.202
O8: C6 1.349, H22 0.966
C9: C2 1.481, C10 1.398, C15 1.396
C10: C9 1.398, C11 1.388, H23 1.081
C11: C10 1.388, C12 1.389, H24 1.081
C12: C11 1.389, Cl13 1.732, C14 1.388
Cl13: C12 1.732
C14: C12 1.388, C15 1.391, H25 1.080
C15: C9 1.396, C14 1.391, H26 1.081

Double bonds: C1=C2, C3=C4, C6=O7
Aromatic bonds: C9:C10, C9:C15, C10:C11, C11:C12, C12:C14, C14:C15

SMILES: C=C(/C=C\CC(=O)O)c1ccc(Cl)cc1